Isomers, computed (gas phase, 298.15 K):

**C7H8N2O2S (±2 kJ/mol)**

isomer: enthalpy above the lowest of these (kJ/mol)
COC(=O)c1ncc(N)cc1S: 0
COC(=O)c1cnc(SC)nc1: 7
CC(=O)c1nccc([S@](C)=O)n1: 115
O=C(NS)NOc1ccccc1: 168
O=[N+]([O-])c1nsc2c1CCCC2: 270

**C16H19N5O (±1.3 kJ/mol)**

C[C@H]1CC[C@H](/C=N\c2cnc[nH]2)C[C@@H]1C(=O)c1cccnn1: 0
C[C@H]1CC[C@@H](/C=N/c2cnc[nH]2)C[C@@H]1C(=O)c1cccnn1: 3
C[C@H]1CC[C@H](/C=N/c2cnc[nH]2)C[C@H]1C(=O)c1cccnn1: 3
C[C@H]1CC[C@H](/C=N\c2cnc[nH]2)C[C@H]1C(=O)c1cccnn1: 14

**C13H13N5O2S (±4 kJ/mol)**

CSc1cnccc1/N=C(/NN)c1cccc(C(=O)O)n1: 0
COc1ccccc1Nc1nccn1CSc1conn1: 197

**C10H11ClFN3O4 (±1.2 kJ/mol)**

O=C(O)c1nocc1/N=N/[C@]1(O)C[C@H](Cl)CC[C@H]1F: 0
O=C(O)c1nocc1/N=N/[C@]1(O)C[C@@H](Cl)CC[C@H]1F: 6

**C11H11NO2 (±1 kJ/mol)**

NC(=O)CC(=O)/C=C/c1ccccc1: 0
NC(=O)CC(=O)/C=C\c1ccccc1: 16

**C12H17NO3Si (±1.1 kJ/mol)**

C[Si](C)(C)/C=C/OCc1ccc([N+](=O)[O-])cc1: 0
C[Si](C)(C)/C=C\OCc1ccc([N+](=O)[O-])cc1: 6

**C5H11NO (±0.7 kJ/mol)**

CN(C)[C@H]1C[C@H]1O: 0
CN(C)[C@H]1C[C@@H]1O: 4

**C13H16O (±1 kJ/mol)**

CC(C)CC(=O)/C=C/c1ccccc1: 0
CC(C)CC(=O)/C=C\c1ccccc1: 20